**Conformers (calculated, gas phase, atoms numbered as in the SMILES, hydrogens last, ±0.1 kcal/mol)**

CSc1ncc2c(n1)[C@H](O[C@@H](C)C(C)(C)C)CNC2

| conformer | shape | energy above the lowest (kcal/mol) |
| --- | --- | --- |
| 1 | C1-S2-C3-N4 0°; C7-C9-O10-C11 80°; C9-O10-C11-C12 90°; O10-C11-C13-C14 -57° | 0.00 |
| 2 | C1-S2-C3-N4 -179°; C7-C9-O10-C11 61°; C9-O10-C11-C12 64°; O10-C11-C13-C14 176° | 0.82 |
| 3 | C1-S2-C3-N4 0°; C7-C9-O10-C11 94°; C9-O10-C11-C12 78°; O10-C11-C13-C14 -180° | 2.19 |
| 4 | C1-S2-C3-N4 180°; C7-C9-O10-C11 157°; C9-O10-C11-C12 115°; O10-C11-C13-C14 -57° | 3.21 |

CSc1nccc2c1[C@](/C=N\O)(NN)[C@H]2O

| conformer | shape | energy above the lowest (kcal/mol) |
| --- | --- | --- |
| 1 | C1-S2-C3-N4 4°; C8-C9-C10-N11 163°; C10-N11-O12-H23 176°; C8-C9-N13-N14 75°; C9-N13-N14-H25 -80°; hydrogen bond O16-H···O12 2.16 Å | 0.00 |
| 2 | C1-S2-C3-N4 -4°; C8-C9-C10-N11 41°; C10-N11-O12-H23 -176°; C8-C9-N13-N14 62°; C9-N13-N14-H25 84°; hydrogen bond O16-H···O12 2.02 Å | 0.03 |
| 3 | C1-S2-C3-N4 4°; C8-C9-C10-N11 45°; C10-N11-O12-H23 -176°; C8-C9-N13-N14 -163°; C9-N13-N14-H25 82°; hydrogen bond O16-H···O12 1.96 Å | 0.20 |
| 4 | C1-S2-C3-N4 -10°; C8-C9-C10-N11 -75°; C10-N11-O12-H23 173°; C8-C9-N13-N14 -38°; C9-N13-N14-H25 86°; hydrogen bond N13-H···O12 2.17 Å | 0.70 |
| 5 | C1-S2-C3-N4 -1°; C8-C9-C10-N11 47°; C10-N11-O12-H23 -176°; C8-C9-N13-N14 -169°; C9-N13-N14-H25 -30°; hydrogen bond O16-H···O12 1.96 Å | 1.44 |

CSc1nccc2c1[C@](/C=N\O)(NN)[C@@H]2O

| conformer | shape | energy above the lowest (kcal/mol) |
| --- | --- | --- |
| 1 | C1-S2-C3-N4 -3°; C8-C9-C10-N11 42°; C10-N11-O12-H23 -179°; C8-C9-N13-N14 -44°; C9-N13-N14-H25 75° | 0.00 |
| 2 | C1-S2-C3-N4 -1°; C8-C9-C10-N11 -90°; C10-N11-O12-H23 176°; C8-C9-N13-N14 177°; C9-N13-N14-H25 -46° | 0.19 |
| 3 | C1-S2-C3-N4 -2°; C8-C9-C10-N11 -81°; C10-N11-O12-H23 175°; C8-C9-N13-N14 -41°; C9-N13-N14-H25 77°; hydrogen bond N13-H···O12 2.07 Å | 0.26 |
| 4 | C1-S2-C3-N4 -1°; C8-C9-C10-N11 150°; C10-N11-O12-H23 -179°; C8-C9-N13-N14 -24°; C9-N13-N14-H25 42° | 1.49 |
| 5 | C1-S2-C3-N4 -2°; C8-C9-C10-N11 -84°; C10-N11-O12-H23 175°; C8-C9-N13-N14 -6°; C9-N13-N14-H25 44°; hydrogen bond N13-H···O12 2.18 Å | 2.12 |

CSc1nccc2c1nnn2P(C)C

| conformer | shape | energy above the lowest (kcal/mol) |
| --- | --- | --- |
| 1 | C1-S2-C3-N4 0°; N10-N11-P12-C13 51° | 0.00 |
| 2 | C1-S2-C3-N4 -178°; N10-N11-P12-C13 51° | 2.38 |
| 3 | C1-S2-C3-N4 0°; N10-N11-P12-C13 -129° | 2.81 |

CSc1ncccc1CO[C@H]1N[C@@H](OCF)CCS1

| conformer | shape | energy above the lowest (kcal/mol) |
| --- | --- | --- |
| 1 | C1-S2-C3-N4 -1°; C7-C8-C9-O10 72°; C8-C9-O10-C11 71°; C9-O10-C11-N12 73°; N12-C13-O14-C15 -69°; O10 on C11 equatorial; O14 on C13 equatorial | 0.00 |
| 2 | C1-S2-C3-N4 12°; C7-C8-C9-O10 115°; C8-C9-O10-C11 159°; C9-O10-C11-N12 70°; N12-C13-O14-C15 -70°; O10 on C11 equatorial; O14 on C13 equatorial | 2.44 |
| 3 | C1-S2-C3-N4 -14°; C7-C8-C9-O10 -118°; C8-C9-O10-C11 -153°; C9-O10-C11-N12 163°; N12-C13-O14-C15 -137°; O10 on C11 axial; O14 on C13 axial | 2.72 |
| 4 | C1-S2-C3-N4 8°; C7-C8-C9-O10 -59°; C8-C9-O10-C11 -74°; C9-O10-C11-N12 -46°; N12-C13-O14-C15 -70°; O10 on C11 equatorial; O14 on C13 equatorial | 2.84 |
| 5 | C1-S2-C3-N4 0°; C7-C8-C9-O10 -1°; C8-C9-O10-C11 -179°; C9-O10-C11-N12 73°; N12-C13-O14-C15 -69° | 5.78 |

CSc1nccn1CC(=O)n1ccnn1

| conformer | shape | energy above the lowest (kcal/mol) |
| --- | --- | --- |
| 1 | C1-S2-C3-N4 1°; C6-N7-C8-C9 -92°; N7-C8-C9-O10 5°; C8-C9-N11-C12 180° | 0.00 |
| 2 | C1-S2-C3-N4 -15°; C6-N7-C8-C9 -96°; N7-C8-C9-O10 -99°; C8-C9-N11-C12 -172° | 1.08 |
| 3 | C1-S2-C3-N4 -12°; C6-N7-C8-C9 -99°; N7-C8-C9-O10 -102°; C8-C9-N11-C12 -170° | 1.08 |